Bond strengths of [C-]#[N+]C[SiH3], computed (gas phase, 298.15 K, ±1.6 kJ/mol):

| bond | radicals formed | bond dissociation enthalpy (kJ/mol) |
| --- | --- | --- |
| Si-H | [C-]#[N+]C[SiH2] + hydrogen atom, [H] | 390 |
| C-H | [C-]#[N+][CH][SiH3] + hydrogen atom, [H] | 384 |
| C-Si | [C-]#[N+][CH2] + [SiH3] | 330 |